# Conformers of COC[SiH2]OCC#N, calculated (isolated molecules, atoms numbered as in the SMILES, hydrogens last, from a machine-learned potential, ±0.1 kcal/mol)

conformer	shape	relative energy (kcal/mol)
1	C1-O2-C3-Si4 -169°; O2-C3-Si4-O5 66°; C3-Si4-O5-C6 -51°; Si4-O5-C6-C7 86°	0.00
2	C1-O2-C3-Si4 178°; O2-C3-Si4-O5 60°; C3-Si4-O5-C6 -69°; Si4-O5-C6-C7 -78°	1.20
3	C1-O2-C3-Si4 178°; O2-C3-Si4-O5 58°; C3-Si4-O5-C6 -68°; Si4-O5-C6-C7 -162°	1.52
4	C1-O2-C3-Si4 170°; O2-C3-Si4-O5 -57°; C3-Si4-O5-C6 -64°; Si4-O5-C6-C7 73°	1.88
5	C1-O2-C3-Si4 -178°; O2-C3-Si4-O5 -175°; C3-Si4-O5-C6 180°; Si4-O5-C6-C7 77°	2.62